## Bond lengths and angles (calculated, isolated molecules, atoms numbered as in the SMILES, hydrogens last)

### C=CNc1ccnnc1Br

bond	length (Å)
C1=C2	1.334
C2-N3	1.388
N3-C4	1.362
C4:C5	1.389
C5:C6	1.390
C6:N7	1.328
N7:N8	1.339
N8:C9	1.308
C9-Br10	1.895
C9:C4	1.415

angle	value (degrees)
C1-C2-N3	123.7
C2-N3-C4	126.0
N3-C4-C5	125.5
N3-C4-C9	120.9
C5-C4-C9	113.6
C4-C5-C6	118.0
C5-C6-N7	125.0
C6-N7-N8	117.5
N7-N8-C9	120.1
N8-C9-Br10	115.3
N8-C9-C4	125.8
Br10-C9-C4	118.9

### C=CNc1nc(Cl)c(/C=N/OC(F)(F)F)nc1SCSC

bond	length (Å)
C1=C2	1.333
C2-N3	1.394
N3-C4	1.358
C4:N5	1.322
N5:C6	1.329
C6-Cl7	1.728
C6:C8	1.385
C8-C9	1.458
C9=N10	1.278
N10-O11	1.418
O11-C12	1.362
C12-F13	1.325
C12-F14	1.320
C12-F15	1.327
C8:N16	1.353
N16:C17	1.302
C17-S18	1.758
S18-C19	1.818
C19-S20	1.791
S20-C21	1.800
C17:C4	1.436

angle	value (degrees)
C1-C2-N3	123.1
C2-N3-C4	124.3
N3-C4-N5	119.3
N3-C4-C17	120.4
N5-C4-C17	120.3
C4-N5-C6	117.6
N5-C6-Cl7	115.6
N5-C6-C8	123.2
Cl7-C6-C8	121.2
C6-C8-C9	123.3
C6-C8-N16	118.8
C9-C8-N16	117.9
C8-C9-N10	119.1
C9-N10-O11	108.5

### C=CNc1nc(Cl)c(/C=N\OC(F)(F)F)nc1SCSC

bond	length (Å)
C1=C2	1.333
C2-N3	1.394
N3-C4	1.358
C4:N5	1.325
N5:C6	1.325
C6-Cl7	1.730
C6:C8	1.395
C8-C9	1.459
C9=N10	1.281
N10-O11	1.413
O11-C12	1.362
C12-F13	1.326
C12-F14	1.324
C12-F15	1.324
C8:N16	1.350
N16:C17	1.304
C17-S18	1.759
S18-C19	1.814
C19-S20	1.791
S20-C21	1.800
C17:C4	1.427

angle	value (degrees)
C1-C2-N3	123.1
C2-N3-C4	124.4
N3-C4-N5	119.3
N3-C4-C17	120.6
N5-C4-C17	120.1
C4-N5-C6	117.6
N5-C6-Cl7	115.0
N5-C6-C8	123.5
Cl7-C6-C8	121.5
C6-C8-C9	121.3
C6-C8-N16	118.1
C9-C8-N16	120.6
C8-C9-N10	132.4
C9-N10-O11	113.1

### C=CNc1nc(Cl)nn1C(=O)n1nnnc1CN

bond	length (Å)
C1=C2	1.331
C2-N3	1.398
N3-C4	1.340
C4:N5	1.316
N5:C6	1.362
C6-Cl7	1.695
C6:N8	1.306
N8:N9	1.384
N9-C10	1.376
C10=O11	1.201
C10-N12	1.419
N12:N13	1.364
N13:N14	1.277
N14:N15	1.366
N15:C16	1.308
C16-C17	1.488
C17-N18	1.462
N9:C4	1.382
C16:N12	1.355

angle	value (degrees)
C1-C2-N3	122.9
C2-N3-C4	122.2
N3-C4-N5	127.2
N3-C4-N9	122.9
N5-C4-N9	110.0
C4-N5-C6	102.2
N5-C6-Cl7	121.3
N5-C6-N8	117.9
Cl7-C6-N8	120.9
C6-N8-N9	100.9
N8-N9-C10	124.0
N8-N9-C4	109.1
C10-N9-C4	126.6
N9-C10-O11	122.8

### C=CNc1nccc(C(C)(C)OCC)n1

bond	length (Å)
C1=C2	1.335
C2-N3	1.385
N3-C4	1.367
C4:N5	1.341
N5:C6	1.329
C6:C7	1.387
C7:C8	1.391
C8-C9	1.523
C9-C10	1.523
C9-C11	1.523
C9-O12	1.423
O12-C13	1.419
C13-C14	1.510
C8:N15	1.333
N15:C4	1.336

angle	value (degrees)
C1-C2-N3	123.9
C2-N3-C4	125.4
N3-C4-N5	114.9
N3-C4-N15	118.1
N5-C4-N15	127.0
C4-N5-C6	115.2
N5-C6-C7	123.3
C6-C7-C8	116.4
C7-C8-C9	121.4
C7-C8-N15	121.8
C9-C8-N15	116.8
C8-C9-C10	107.9
C8-C9-C11	111.6
C8-C9-O12	109.9

### C=COB(O)N1C[C@@](NN)(O[C@@H](O)c2nonc2N)C[C@@H]1Br

bond	length (Å)
C1=C2	1.327
C2-O3	1.371
O3-B4	1.367
B4-O5	1.361
B4-N6	1.432
N6-C7	1.467
C7-C8	1.529
C8-N9	1.439
N9-N10	1.426
C8-O11	1.424
O11-C12	1.414
C12-O13	1.397
C12-C14	1.493
C14:N15	1.296
N15:O16	1.367
O16:N17	1.384
N17:C18	1.301
C18-N19	1.381
C8-C20	1.533
C20-C21	1.514
C21-Br22	2.087
C21-N6	1.395
C18:C14	1.426

angle	value (degrees)
C1-C2-O3	120.8
C2-O3-B4	121.4
O3-B4-O5	121.1
O3-B4-N6	115.9
O5-B4-N6	123.0
B4-N6-C7	123.7
B4-N6-C21	124.1
C7-N6-C21	112.2
N6-C7-C8	104.2
C7-C8-N9	116.5
C7-C8-O11	106.3
C7-C8-C20	102.9
N9-C8-O11	109.7
N9-C8-C20	108.6